**Isomers (calculated, gas phase, 298.15 K)**

C10H17BrN2O2 (±1 kJ/mol):

| isomer | enthalpy above the lowest of these (kJ/mol) |
| --- | --- |
| Br[C@H]1CO[C@@H](/N=N/[C@H]2CCCCCO2)C1 | 0.0 |
| Br[C@H]1CO[C@H](/N=N/[C@@H]2CCCCCO2)C1 | 0.3 |

C11H16O2 (±1 kJ/mol):

| isomer | enthalpy above the lowest of these (kJ/mol) |
| --- | --- |
| C=CC/C=C\O[C@H](C=C)CC(C)=O | 0.0 |
| C=CC/C=C/O[C@H](C=C)CC(C)=O | 3.7 |

C12H17N5Si (±1.2 kJ/mol):

| isomer | enthalpy above the lowest of these (kJ/mol) |
| --- | --- |
| C[Si](C)(C)c1cccc(/N=C/c2[nH]nnc2N)c1 | 0.0 |
| C[Si](C)(C)c1cccc(/N=C\c2[nH]nnc2N)c1 | 11.9 |

C13H17ClN4O2S2 (±1.3 kJ/mol):

| isomer | enthalpy above the lowest of these (kJ/mol) |
| --- | --- |
| O=S(=O)(Nc1ccc(Cl)nc1)[C@H]1N[C@@H]2CCN[C@@]23CC[C@H]3S1 | 0.0 |
| O=S(=O)(Nc1ccc(Cl)nc1)[C@H]1N[C@@H]2CCN[C@]23CC[C@@H]3S1 | 10.0 |
| O=S(=O)(Nc1ccc(Cl)nc1)[C@H]1N[C@H]2CCN[C@@]23CC[C@H]3S1 | 17.6 |
| O=S(=O)(Nc1ccc(Cl)nc1)[C@H]1N[C@H]2CCN[C@@]23CC[C@@H]3S1 | 150.7 |

C7H12S (±1.5 kJ/mol):

| isomer | enthalpy above the lowest of these (kJ/mol) |
| --- | --- |
| C1CC[C@H]2S[C@H]2CC1 | 0.0 |
| C=C[C@H]1CCCSC1 | 9.4 |
| CS/C=C/[C@H]1C[C@@H]1C | 104.2 |
| C#CCC(C)(C)SC | 124.9 |
| C#CC(C)(C)CSC | 131.2 |
| C#CCCCCCS | 134.4 |
| CC(C)(C)[C@H]1C=C1S | 178.5 |
| CS[C@H]1C=C1C(C)C | 193.4 |

C5H11NO2 (±0.8 kJ/mol):

| isomer | enthalpy above the lowest of these (kJ/mol) |
| --- | --- |
| COC/C=N/CCO | 0.0 |
| COC/C=N\CCO | 8.4 |

C6H13O3PS (±0.9 kJ/mol):

| isomer | enthalpy above the lowest of these (kJ/mol) |
| --- | --- |
| COP(=O)(/C=C/CSC)OC | 0.0 |
| COP(=O)(/C=C\CSC)OC | 0.4 |

C16H24N4O2S (±1.4 kJ/mol):

| isomer | enthalpy above the lowest of these (kJ/mol) |
| --- | --- |
| O=C(CC(=O)N[C@H]1CC[C@@H]2CCC[C@@H]2CCN1)Nc1cnsc1 | 0.0 |
| O=C(CC(=O)N[C@H]1CC[C@H]2CCC[C@@H]2CCN1)Nc1cnsc1 | 0.4 |
| O=C(CC(=O)N[C@H]1CC[C@@H]2CCC[C@H]2CCN1)Nc1cnsc1 | 0.9 |
| O=C(CC(=O)N[C@H]1CC[C@H]2CCC[C@H]2CCN1)Nc1cnsc1 | 15.2 |